Reaction enthalpies from bond strengths, calculated (gas phase, 298.15 K, bond dissociation enthalpies in kJ/mol, ±2 kJ/mol)

CC(C)(C)C1CCCC(Cl)C1 + Br (hydrogen bromide) → CC(C)(C)C1CCCC(Br)C1 + Cl (hydrogen chloride); broken C-Cl in CC(C)(C)C1CCCC(Cl)C1 361.9, Br-H in Br (hydrogen bromide) 364.7; formed C-Br in CC(C)(C)C1CCCC(Br)C1 303.6, Cl-H in Cl (hydrogen chloride) 431.1; ΔH 726.6 - 734.7 = -8.1 kJ/mol